Bonds broken and formed, calculated (isolated molecules, 298.15 K, bond dissociation enthalpies in kcal/mol, ±0.5 kcal/mol):

CC(=S)CCl + O → CC(O)=S + CCl
Broken: C-C in CC(=S)CCl 80.9, O-H in O 118.6
Formed: C-O in CC(O)=S 104.5, C-H in CCl 99.1
ΔH = 199.5 - 203.6 = -4.1 kcal/mol

C#CCCc1cccc(C(C)(C)C)c1 + Cl → C#CC(Cl)Cc1cccc(C(C)(C)C)c1 + [H][H]
Broken: C-H in C#CCCc1cccc(C(C)(C)C)c1 89.3, Cl-H in Cl 103.0
Formed: C-Cl in C#CC(Cl)Cc1cccc(C(C)(C)C)c1 71.4, H-H in [H][H] 104.1
ΔH = 192.3 - 175.5 = 16.8 kcal/mol

CSC(CC=O)CCCl + O → OCCCl + CSCCC=O
Broken: C-C in CSC(CC=O)CCCl 82.0, O-H in O 118.6
Formed: C-O in OCCCl 94.9, C-H in CSCCC=O 92.2
ΔH = 200.6 - 187.1 = 13.5 kcal/mol